# Molecules in contact, calculated (isolated molecules, best geometry found, against the relaxed molecules far apart, ±0.1 kcal/mol)

pair	interaction energy (kcal/mol)	closest contact
SCCBr with C#C	-3.5	H···H 2.72 Å
NCC1C=C1 with COC=O	-3.9	H···O 2.28 Å
Cl/C=C/C=C/Br with ClC(Cl)Cl	-4.3	C···H 2.79 Å
NCNC(N)=S with C#N	-5.4	H···N 2.44 Å
NC(=O)CP with c1ccccc1	-5.8	H···C 2.66 Å
CN with NO	-8.6	N···H 1.87 Å
CN(C)C with NC=O	-9.6	N···H 1.94 Å
OCB(O)O with O=c1cc[nH]c(=O)[nH]1	-14.1	H···O 1.78 Å